## Computed bond strengths of C=C=CC(C)=O (isolated molecules, 298.15 K, ±0.4 kcal/mol)

bond: radicals formed | bond dissociation enthalpy (kcal/mol)
C-H: [CH2]C(=O)C=C=C + [H] | 96.5
C-H: C=C=[C]C(C)=O + [H] | 92.5
C-H: [CH]=C=CC(C)=O + [H] | 88.5
C-C: C=C=C[C]=O + [CH3] | 86.1
C-C: [CH]=C=C + C[C]=O | 75.9